## Bond strengths, calculated (isolated molecules, 298.15 K, some bonds left out, machine-learned potential, ±2 kJ/mol)

### C=CC(OC(=O)CBr)c1ccc(F)cc1

| bond | radicals formed | bond dissociation enthalpy (kJ/mol) |
| --- | --- | --- |
| C-Br | [CH2]C(=O)OC(C=C)c1ccc(F)cc1 + [Br] (bromine atom) | 264.6 |
| C-O | C=C[CH]c1ccc(F)cc1 + [O]C(=O)CBr | 287.5 |
| C-H | C=C[C](OC(=O)CBr)c1ccc(F)cc1 + [H] (hydrogen atom) | 335.5 |
| C-C | C=C[CH]OC(=O)CBr + Fc1cc[c]cc1 | 369.4 |
| C-C | [CH]=C (vinyl radical) + O=C(CBr)O[CH]c1ccc(F)cc1 | 369.7 |
| C-C | C=CC(O[C]=O)c1ccc(F)cc1 + [CH2]Br | 373.9 |
| C-H | C=CC(OC(=O)[CH]Br)c1ccc(F)cc1 + [H] (hydrogen atom) | 390.6 |
| C-O | C=CC([O])c1ccc(F)cc1 + O=[C]CBr | 415.0 |
| C-H | C=[C]C(OC(=O)CBr)c1ccc(F)cc1 + [H] (hydrogen atom) | 460.5 |
| C-H | [CH]=CC(OC(=O)CBr)c1ccc(F)cc1 + [H] (hydrogen atom) | 468.9 |
| C-H | C=CC(OC(=O)CBr)c1[c]cc(F)cc1 + [H] (hydrogen atom) | 475.3 |
| C-H | C=CC(OC(=O)CBr)c1c[c]c(F)cc1 + [H] (hydrogen atom) | 482.8 |
| C-F | C=CC(OC(=O)CBr)c1cc[c]cc1 + [F] (fluorine atom) | 530.1 |

### CSc1cccc(C(=O)NCC(C)C)c1

| bond | radicals formed | bond dissociation enthalpy (kJ/mol) |
| --- | --- | --- |
| C-S | [CH3] (methyl radical) + CC(C)CNC(=O)c1cccc([S])c1 | 283.3 |
| C-C | [CH2]NC(=O)c1cccc(SC)c1 + C[CH]C (isopropyl radical) | 341.8 |
| C-S | C[S] + CC(C)CNC(=O)c1c[c]ccc1 | 363.0 |
| C-C | C[CH]CNC(=O)c1cccc(SC)c1 + [CH3] (methyl radical) | 372.2 |
| C-H | CSc1cccc(C(=O)N[CH]C(C)C)c1 + [H] (hydrogen atom) | 389.8 |
| C-H | [CH2]Sc1cccc(C(=O)NCC(C)C)c1 + [H] (hydrogen atom) | 395.1 |
| C-N | CSc1cccc(C([NH])=O)c1 + [CH2]C(C)C | 398.6 |
| C-N | CSc1cccc([C]=O)c1 + CC(C)C[NH] | 403.4 |
| C-H | CSc1cccc(C(=O)NC[C](C)C)c1 + [H] (hydrogen atom) | 406.8 |
| C-C | CSc1c[c]ccc1 + CC(C)CN[C]=O | 423.7 |
| C-H | [CH2]C(C)CNC(=O)c1cccc(SC)c1 + [H] (hydrogen atom) | 427.3 |
| N-H | CSc1cccc(C(=O)[N]CC(C)C)c1 + [H] (hydrogen atom) | 443.1 |
| C-H | CSc1[c]c(C(=O)NCC(C)C)ccc1 + [H] (hydrogen atom) | 464.1 |
| C-H | CSc1cc[c]c(C(=O)NCC(C)C)c1 + [H] (hydrogen atom) | 465.5 |
| C-H | CSc1[c]ccc(C(=O)NCC(C)C)c1 + [H] (hydrogen atom) | 471.4 |
| C-H | CSc1c[c]cc(C(=O)NCC(C)C)c1 + [H] (hydrogen atom) | 471.6 |

### CS(=O)(=O)c1cccc(C(=O)NCCO)c1

| bond | radicals formed | bond dissociation enthalpy (kJ/mol) |
| --- | --- | --- |
| C-S | [CH3] (methyl radical) + O=C(NCCO)c1cccc([S](=O)=O)c1 | 300.7 |
| C-C | [CH2]NC(=O)c1cccc(S(C)(=O)=O)c1 + [CH2]O | 339.0 |
| C-S | C[S](=O)=O + O=C(NCCO)c1c[c]ccc1 | 344.6 |
| C-H | CS(=O)(=O)c1cccc(C(=O)NC[CH]O)c1 + [H] (hydrogen atom) | 384.7 |
| C-H | CS(=O)(=O)c1cccc(C(=O)N[CH]CO)c1 + [H] (hydrogen atom) | 388.6 |
| C-O | [CH2]CNC(=O)c1cccc(S(C)(=O)=O)c1 + [OH] (hydroxyl radical) | 401.2 |
| C-N | CS(=O)(=O)c1cccc(C([NH])=O)c1 + [CH2]CO | 405.3 |
| C-N | CS(=O)(=O)c1cccc([C]=O)c1 + [NH]CCO | 406.6 |
| C-C | CS(=O)(=O)c1c[c]ccc1 + O=[C]NCCO | 425.2 |
| C-H | [CH2]S(=O)(=O)c1cccc(C(=O)NCCO)c1 + [H] (hydrogen atom) | 436.4 |
| O-H | CS(=O)(=O)c1cccc(C(=O)NCC[O])c1 + [H] (hydrogen atom) | 441.0 |
| N-H | CS(=O)(=O)c1cccc(C(=O)[N]CCO)c1 + [H] (hydrogen atom) | 444.4 |
| C-H | CS(=O)(=O)c1cc[c]c(C(=O)NCCO)c1 + [H] (hydrogen atom) | 466.8 |
| C-H | CS(=O)(=O)c1[c]c(C(=O)NCCO)ccc1 + [H] (hydrogen atom) | 468.9 |
| C-H | CS(=O)(=O)c1c[c]cc(C(=O)NCCO)c1 + [H] (hydrogen atom) | 473.2 |
| C-H | CS(=O)(=O)c1[c]ccc(C(=O)NCCO)c1 + [H] (hydrogen atom) | 479.0 |

### COC(=O)CN=CCCO

| bond | radicals formed | bond dissociation enthalpy (kJ/mol) |
| --- | --- | --- |
| C-N | [CH2]C(=O)OC + [N]=CCCO | 296.7 |
| C-C | [CH2]C=NCC(=O)OC + [CH2]O | 331.6 |
| C-C | CO[C]=O + [CH2]N=CCCO | 336.8 |
| C-H | COC(=O)[CH]N=CCCO + [H] (hydrogen atom) | 362.8 |
| C-O | [CH3] (methyl radical) + [O]C(=O)CN=CCCO | 370.7 |
| C-H | COC(=O)CN=C[CH]CO + [H] (hydrogen atom) | 378.2 |
| C-C | [CH]=NCC(=O)OC + [CH2]CO | 395.6 |
| C-H | COC(=O)CN=CC[CH]O + [H] (hydrogen atom) | 403.2 |
| C-H | COC(=O)CN=[C]CCO + [H] (hydrogen atom) | 406.6 |
| C-O | [CH2]CC=NCC(=O)OC + [OH] (hydroxyl radical) | 408.4 |
| C-H | [CH2]OC(=O)CN=CCCO + [H] (hydrogen atom) | 417.0 |
| C-O | C[O] (methoxy radical) + O=[C]CN=CCCO | 419.7 |
| O-H | COC(=O)CN=CCC[O] + [H] (hydrogen atom) | 452.0 |

### C[N+](C)([O-])CC[SiH3]

| bond | radicals formed | bond dissociation enthalpy (kJ/mol) |
| --- | --- | --- |
| C-Si | [CH2]C[N+](C)(C)[O-] + [SiH3] | 381.8 |
| C-C | [CH2][N+](C)(C)[O-] + [CH2][SiH3] | 390.6 |
| C-H | C[N+](C)([O-])C[CH][SiH3] + [H] (hydrogen atom) | 406.7 |
| C-H | [CH2][N+](C)([O-])CC[SiH3] + [H] (hydrogen atom) | 435.1 |
| C-H | C[N+](C)([O-])[CH]C[SiH3] + [H] (hydrogen atom) | 439.4 |

### C#CCC1C(=O)NC(=O)C1Cl

| bond | radicals formed | bond dissociation enthalpy (kJ/mol) |
| --- | --- | --- |
| C-C | C#C[CH2] + O=C1[CH]C(Cl)C(=O)N1 | 313.8 |
| C-Cl | C#CCC1[CH]C(=O)NC1=O + [Cl] (chlorine atom) | 316.2 |
| C-H | C#CCC1[C](Cl)C(=O)NC1=O + [H] (hydrogen atom) | 376.6 |
| C-H | C#C[CH]C1C(=O)NC(=O)C1Cl + [H] (hydrogen atom) | 378.4 |
| C-H | C#CC[C]1C(=O)NC(=O)C1Cl + [H] (hydrogen atom) | 388.3 |
| N-H | C#CCC1C(=O)[N]C(=O)C1Cl + [H] (hydrogen atom) | 518.9 |
| C-C | [C]#C + [CH2]C1C(=O)NC(=O)C1Cl | 527.0 |
| C-H | [C]#CCC1C(=O)NC(=O)C1Cl + [H] (hydrogen atom) | 559.0 |